Conformers, calculated (gas phase, atoms numbered as in the SMILES, hydrogens last, from a machine-learned potential, ±0.004 eV):

O/N=C/c1cnncn1

| conformer | shape | ΔE (eV) |
| --- | --- | --- |
| 1 | H10-O1-N2-C3 -180°; N2-C3-C4-C5 1° | 0.000 |
| 2 | H10-O1-N2-C3 180°; N2-C3-C4-C5 180° | 0.150 |

O/N=C\c1cnncn1

| conformer | shape | ΔE (eV) |
| --- | --- | --- |
| 1 | H10-O1-N2-C3 180°; N2-C3-C4-C5 0° | 0.000 |
| 2 | H10-O1-N2-C3 0°; N2-C3-C4-C5 180°; hydrogen bond O1-H···N9 1.77 Å | 0.030 |
| 3 | H10-O1-N2-C3 -178°; N2-C3-C4-C5 168° | 0.185 |

CC(C)OB(O)[C@@H]1CCC[C@@H]1C(F)F

| conformer | shape | ΔE (eV) |
| --- | --- | --- |
| 1 | C1-C2-O4-B5 -86°; C2-O4-B5-O6 -2°; O4-B5-O6-H22 -177°; O4-B5-C7-C8 -122°; C10-C11-C12-F13 -59° | 0.000 |
| 2 | C1-C2-O4-B5 154°; C2-O4-B5-O6 0°; O4-B5-O6-H22 180°; O4-B5-C7-C8 92°; C10-C11-C12-F13 67° | 0.017 |
| 3 | C1-C2-O4-B5 157°; C2-O4-B5-O6 -5°; O4-B5-O6-H22 1°; O4-B5-C7-C8 -6°; C10-C11-C12-F13 -68° | 0.089 |
| 4 | C1-C2-O4-B5 150°; C2-O4-B5-O6 6°; O4-B5-O6-H22 -3°; O4-B5-C7-C8 -165°; C10-C11-C12-F13 180° | 0.119 |

CC(C)OB(O)[C@@H]1CCC[C@H]1C(F)F

| conformer | shape | ΔE (eV) |
| --- | --- | --- |
| 1 | C1-C2-O4-B5 153°; C2-O4-B5-O6 0°; O4-B5-O6-H22 -179°; O4-B5-C7-C8 -2°; C10-C11-C12-F13 177° | 0.000 |
| 2 | C1-C2-O4-B5 -153°; C2-O4-B5-O6 2°; O4-B5-O6-H22 180°; O4-B5-C7-C8 -3°; C10-C11-C12-F13 178° | 0.001 |
| 3 | C1-C2-O4-B5 147°; C2-O4-B5-O6 177°; O4-B5-O6-H22 1°; O4-B5-C7-C8 -83°; C10-C11-C12-F13 -57° | 0.080 |
| 4 | C1-C2-O4-B5 86°; C2-O4-B5-O6 -2°; O4-B5-O6-H22 1°; O4-B5-C7-C8 73°; C10-C11-C12-F13 179° | 0.146 |
| 5 | C1-C2-O4-B5 -86°; C2-O4-B5-O6 -1°; O4-B5-O6-H22 0°; O4-B5-C7-C8 -40°; C10-C11-C12-F13 55° | 0.163 |

NCc1cccc(CO)c1C=O

| conformer | shape | ΔE (eV) |
| --- | --- | --- |
| 1 | H13-N1-C2-C3 -59°; N1-C2-C3-C4 121°; C6-C7-C8-O9 -107°; C7-C8-O9-H22 -74°; C7-C10-C11-O12 -24°; hydrogen bond O9-H···O12 1.96 Å | 0.000 |
| 2 | H13-N1-C2-C3 -57°; N1-C2-C3-C4 109°; C6-C7-C8-O9 106°; C7-C8-O9-H22 75°; C7-C10-C11-O12 20°; hydrogen bond O9-H···O12 1.96 Å | 0.016 |
| 3 | H13-N1-C2-C3 54°; N1-C2-C3-C4 -106°; C6-C7-C8-O9 106°; C7-C8-O9-H22 76°; C7-C10-C11-O12 20°; hydrogen bond O9-H···O12 1.98 Å | 0.061 |
| 4 | H13-N1-C2-C3 -72°; N1-C2-C3-C4 -9°; C6-C7-C8-O9 107°; C7-C8-O9-H22 75°; C7-C10-C11-O12 22°; hydrogen bond O9-H···O12 1.97 Å | 0.079 |

COC(=O)C(=O)CCC(=O)c1ccccc1

| conformer | shape | ΔE (eV) |
| --- | --- | --- |
| 1 | C1-O2-C3-O4 1°; O2-C3-C5-O6 -17°; C3-C5-C7-C8 -150°; C5-C7-C8-C9 64°; C7-C8-C9-O10 -2° | 0.000 |
| 2 | C1-O2-C3-O4 0°; O2-C3-C5-O6 -13°; C3-C5-C7-C8 -160°; C5-C7-C8-C9 67°; C7-C8-C9-O10 1° | 0.000 |
| 3 | C1-O2-C3-O4 -1°; O2-C3-C5-O6 26°; C3-C5-C7-C8 39°; C5-C7-C8-C9 46°; C7-C8-C9-O10 -13° | 0.044 |
| 4 | C1-O2-C3-O4 0°; O2-C3-C5-O6 0°; C3-C5-C7-C8 -179°; C5-C7-C8-C9 -180°; C7-C8-C9-O10 0° | 0.045 |
| 5 | C1-O2-C3-O4 0°; O2-C3-C5-O6 -6°; C3-C5-C7-C8 76°; C5-C7-C8-C9 179°; C7-C8-C9-O10 1° | 0.086 |